Dissociation curves (calculated, gas phase, molecules kept rigid in the shapes that they have in contact, zero with the same shapes far apart, ±0.1 kcal/mol)

**CN(C=O)CF and uracil (O=c1cc[nH]c(=O)[nH]1), O···H**

{"distance_angstrom": 1.40, "interaction_energy_kcal_per_mol": -4.8}
{"distance_angstrom": 1.60, "interaction_energy_kcal_per_mol": -11.8}
{"distance_angstrom": 1.80, "interaction_energy_kcal_per_mol": -13.4}
{"distance_angstrom": 2.00, "interaction_energy_kcal_per_mol": -12.5}
{"distance_angstrom": 2.20, "interaction_energy_kcal_per_mol": -10.9}
{"distance_angstrom": 2.50, "interaction_energy_kcal_per_mol": -8.4}
{"distance_angstrom": 2.80, "interaction_energy_kcal_per_mol": -6.4}
{"distance_angstrom": 3.30, "interaction_energy_kcal_per_mol": -4.0}
{"distance_angstrom": 3.80, "interaction_energy_kcal_per_mol": -2.7}
{"distance_angstrom": 4.80, "interaction_energy_kcal_per_mol": -1.3}
{"distance_angstrom": 5.80, "interaction_energy_kcal_per_mol": -0.8}
{"distance_angstrom": 7.80, "interaction_energy_kcal_per_mol": -0.3}

**CCCCN and acetylene (C#C), N···H**

{"distance_angstrom": 1.82, "interaction_energy_kcal_per_mol": -2.1}
{"distance_angstrom": 2.02, "interaction_energy_kcal_per_mol": -4.2}
{"distance_angstrom": 2.22, "interaction_energy_kcal_per_mol": -4.7}
{"distance_angstrom": 2.42, "interaction_energy_kcal_per_mol": -4.4}
{"distance_angstrom": 2.62, "interaction_energy_kcal_per_mol": -3.9}
{"distance_angstrom": 2.92, "interaction_energy_kcal_per_mol": -3.0}
{"distance_angstrom": 3.22, "interaction_energy_kcal_per_mol": -2.2}
{"distance_angstrom": 3.72, "interaction_energy_kcal_per_mol": -1.4}
{"distance_angstrom": 4.22, "interaction_energy_kcal_per_mol": -0.8}
{"distance_angstrom": 5.22, "interaction_energy_kcal_per_mol": -0.4}
{"distance_angstrom": 6.22, "interaction_energy_kcal_per_mol": -0.2}
{"distance_angstrom": 8.22, "interaction_energy_kcal_per_mol": -0.1}

**methanol (CO) and isobutane (CC(C)C), H···C**

{"distance_angstrom": 2.18, "interaction_energy_kcal_per_mol": -0.6}
{"distance_angstrom": 2.38, "interaction_energy_kcal_per_mol": -1.9}
{"distance_angstrom": 2.58, "interaction_energy_kcal_per_mol": -2.2}
{"distance_angstrom": 2.78, "interaction_energy_kcal_per_mol": -2.0}
{"distance_angstrom": 2.98, "interaction_energy_kcal_per_mol": -1.7}
{"distance_angstrom": 3.28, "interaction_energy_kcal_per_mol": -1.2}
{"distance_angstrom": 3.58, "interaction_energy_kcal_per_mol": -0.9}
{"distance_angstrom": 4.08, "interaction_energy_kcal_per_mol": -0.5}
{"distance_angstrom": 4.58, "interaction_energy_kcal_per_mol": -0.3}
{"distance_angstrom": 5.58, "interaction_energy_kcal_per_mol": -0.1}
{"distance_angstrom": 6.58, "interaction_energy_kcal_per_mol": 0.0}
{"distance_angstrom": 8.58, "interaction_energy_kcal_per_mol": 0.0}

**OCC[C@@H](F)Cl and benzene (c1ccccc1), C···C**

{"distance_angstrom": 3.17, "interaction_energy_kcal_per_mol": -2.6}
{"distance_angstrom": 3.37, "interaction_energy_kcal_per_mol": -4.6}
{"distance_angstrom": 3.57, "interaction_energy_kcal_per_mol": -5.1}
{"distance_angstrom": 3.77, "interaction_energy_kcal_per_mol": -4.8}
{"distance_angstrom": 3.97, "interaction_energy_kcal_per_mol": -4.3}
{"distance_angstrom": 4.27, "interaction_energy_kcal_per_mol": -3.4}
{"distance_angstrom": 4.57, "interaction_energy_kcal_per_mol": -2.6}
{"distance_angstrom": 5.07, "interaction_energy_kcal_per_mol": -1.7}
{"distance_angstrom": 5.57, "interaction_energy_kcal_per_mol": -1.1}
{"distance_angstrom": 6.57, "interaction_energy_kcal_per_mol": -0.5}
{"distance_angstrom": 7.57, "interaction_energy_kcal_per_mol": -0.3}
{"distance_angstrom": 9.57, "interaction_energy_kcal_per_mol": -0.1}

**C/N=C/CC#N and hydrogen bromide (Br), N···Br**

{"distance_angstrom": 2.79, "interaction_energy_kcal_per_mol": -3.4}
{"distance_angstrom": 2.99, "interaction_energy_kcal_per_mol": -7.7}
{"distance_angstrom": 3.19, "interaction_energy_kcal_per_mol": -8.6}
{"distance_angstrom": 3.39, "interaction_energy_kcal_per_mol": -8.1}
{"distance_angstrom": 3.59, "interaction_energy_kcal_per_mol": -7.0}
{"distance_angstrom": 3.89, "interaction_energy_kcal_per_mol": -5.3}
{"distance_angstrom": 4.19, "interaction_energy_kcal_per_mol": -3.8}
{"distance_angstrom": 4.69, "interaction_energy_kcal_per_mol": -2.1}
{"distance_angstrom": 5.19, "interaction_energy_kcal_per_mol": -1.1}
{"distance_angstrom": 6.19, "interaction_energy_kcal_per_mol": -0.4}
{"distance_angstrom": 7.19, "interaction_energy_kcal_per_mol": -0.1}
{"distance_angstrom": 9.19, "interaction_energy_kcal_per_mol": 0.0}

**furan (c1ccoc1) and formamide (NC=O), O···H**

{"distance_angstrom": 1.67, "interaction_energy_kcal_per_mol": -1.7}
{"distance_angstrom": 1.87, "interaction_energy_kcal_per_mol": -5.2}
{"distance_angstrom": 2.07, "interaction_energy_kcal_per_mol": -6.0}
{"distance_angstrom": 2.27, "interaction_energy_kcal_per_mol": -5.6}
{"distance_angstrom": 2.47, "interaction_energy_kcal_per_mol": -4.8}
{"distance_angstrom": 2.77, "interaction_energy_kcal_per_mol": -3.6}
{"distance_angstrom": 3.07, "interaction_energy_kcal_per_mol": -2.6}
{"distance_angstrom": 3.57, "interaction_energy_kcal_per_mol": -1.5}
{"distance_angstrom": 4.07, "interaction_energy_kcal_per_mol": -0.9}
{"distance_angstrom": 5.07, "interaction_energy_kcal_per_mol": -0.4}
{"distance_angstrom": 6.07, "interaction_energy_kcal_per_mol": -0.2}
{"distance_angstrom": 8.07, "interaction_energy_kcal_per_mol": -0.1}